**Computed conformers (isolated molecules, atoms numbered as in the SMILES, hydrogens last, ±0.004 eV)**

NS(=O)(=O)CN([C@@H]1[C@@H](C(=O)O)C[C@@H]1Cl)[C@H]1CC[C@H]1CO

conformer: shape | relative energy (eV)
1: H21-N1-S2-O3 -158°; N1-S2-C5-N6 -53°; S2-C5-N6-C7 -107°; C5-N6-C7-C8 48°; C7-C8-C9-O10 85°; hydrogen bond N1-H···O20 1.88 Å; hydrogen bond O11-H···O4 1.71 Å | 0.000
2: H21-N1-S2-O3 -17°; N1-S2-C5-N6 -55°; S2-C5-N6-C7 -72°; C5-N6-C7-C8 -155°; C7-C8-C9-O10 19° | 0.252
3: H21-N1-S2-O3 -129°; N1-S2-C5-N6 177°; S2-C5-N6-C7 87°; C5-N6-C7-C8 161°; C7-C8-C9-O10 -138°; hydrogen bond O20-H···O3 1.99 Å | 0.253
4: H21-N1-S2-O3 -16°; N1-S2-C5-N6 -52°; S2-C5-N6-C7 -78°; C5-N6-C7-C8 -155°; C7-C8-C9-O10 -140°; hydrogen bond O20-H···N6 2.29 Å | 0.297
5: H21-N1-S2-O3 129°; N1-S2-C5-N6 1°; S2-C5-N6-C7 105°; C5-N6-C7-C8 -51°; C7-C8-C9-O10 -6°; hydrogen bond N1-H···N6 2.20 Å; hydrogen bond O20-H···O4 2.02 Å | 0.419

C#Cc1cnn([Si](C)(C)C)c1S(N)(=O)=O

1: N5-N6-Si7-C8 135°; N6-C11-S12-N13 -152°; C11-S12-N13-H27 -64° | 0.000
2: N5-N6-Si7-C8 10°; N6-C11-S12-N13 94°; C11-S12-N13-H27 -65° | 0.068
3: N5-N6-Si7-C8 16°; N6-C11-S12-N13 86°; C11-S12-N13-H27 108° | 0.101
4: N5-N6-Si7-C8 85°; N6-C11-S12-N13 60°; C11-S12-N13-H27 -144° | 0.206

C#CN1CCO[C@@H](CN)C1

1: O6-C7-C8-N9 62°; C7-C8-N9-H19 -180° | 0.000
2: O6-C7-C8-N9 -59°; C7-C8-N9-H19 -64° | 0.001
3: O6-C7-C8-N9 57°; C7-C8-N9-H19 -51° | 0.003
4: O6-C7-C8-N9 -176°; C7-C8-N9-H19 72° | 0.034
5: O6-C7-C8-N9 -172°; C7-C8-N9-H19 -63° | 0.061

C#Cc1cc(C)cc(C(=O)OC)c1

1: C7-C8-C9-O10 0°; C8-C9-O11-C12 180° | 0.000
2: C7-C8-C9-O10 0°; C8-C9-O11-C12 180° | 0.000
3: C7-C8-C9-O10 180°; C8-C9-O11-C12 -180° | 0.009

C=C(Br)CO/C=C\C(F)(F)F

1: C1-C2-C4-O5 3°; C2-C4-O5-C6 81°; C4-O5-C6-C7 -166°; C6-C7-C8-F9 58° | 0.000
2: C1-C2-C4-O5 1°; C2-C4-O5-C6 -176°; C4-O5-C6-C7 -178°; C6-C7-C8-F9 -126° | 0.068
3: C1-C2-C4-O5 -125°; C2-C4-O5-C6 63°; C4-O5-C6-C7 179°; C6-C7-C8-F9 12° | 0.088
4: C1-C2-C4-O5 113°; C2-C4-O5-C6 98°; C4-O5-C6-C7 -177°; C6-C7-C8-F9 120° | 0.096

C[P@@](COC(F)(F)F)[C@@H]1COC[C@@H]1C(=O)N1CCC[C@H](O)CC1

1: C1-P2-C3-O4 53°; P2-C3-O4-C5 -177°; C3-O4-C5-F6 -59°; C1-P2-C9-C10 -173°; C12-C13-C14-O15 -16° | 0.000
2: C1-P2-C3-O4 -73°; P2-C3-O4-C5 167°; C3-O4-C5-F6 57°; C1-P2-C9-C10 -60°; C12-C13-C14-O15 -15° | 0.010
3: C1-P2-C3-O4 -88°; P2-C3-O4-C5 173°; C3-O4-C5-F6 177°; C1-P2-C9-C10 72°; C12-C13-C14-O15 -17° | 0.085
4: C1-P2-C3-O4 -69°; P2-C3-O4-C5 -102°; C3-O4-C5-F6 58°; C1-P2-C9-C10 -60°; C12-C13-C14-O15 -25° | 0.107
5: C1-P2-C3-O4 -180°; P2-C3-O4-C5 -173°; C3-O4-C5-F6 -58°; C1-P2-C9-C10 -166°; C12-C13-C14-O15 146° | 0.179